Deprotonation enthalpy by substituent, computed (gas phase, 298.15 K, ±0.6 kcal/mol):

| substituent | molecule | product | deprotonation enthalpy (kcal/mol) |
| --- | --- | --- | --- |
| formyl | CN(C)c1cccc(C(=O)NCC=O)c1 | CN(C)c1cccc(C(=O)N[CH-]C=O)c1 | 348.6 |
| carbamoyl | CN(C)c1cccc(C(=O)NCC(N)=O)c1 | CN(C)c1cccc(C(=O)N[CH-]C(N)=O)c1 | 361.0 |
| methoxycarbonyl | COC(=O)CNC(=O)c1cccc(N(C)C)c1 | COC(=O)[CH-]NC(=O)c1cccc(N(C)C)c1 | 358.0 |
| nitro | CN(C)c1cccc(C(=O)NC[N+](=O)[O-])c1 | CN(C)c1cccc(C(=O)N[CH-][N+](=O)[O-])c1 | 343.8 |
| methylsulfonyl | CN(C)c1cccc(C(=O)NCS(C)(=O)=O)c1 | CN(C)c1cccc(C(=O)N[CH-]S(C)(=O)=O)c1 | 360.6 |